Computed positions (Å), displacements from the relaxed shape (Å), forces (eV/Å, ±0.009) and work on the way back, half of force times distance (eV), distorted molecules. Atoms in the order of the SMILES, hydrogens last

CC#C/C=C\[C@@H](O)c1ccc(C)cc1

atom,x (Å),y (Å),z (Å),dx (Å),dy (Å),dz (Å),Fx (eV/Å),Fy (eV/Å),Fz (eV/Å),work (eV)
C1,0.49,-3.44,-3.59,0.04,-0.02,-0.02,-2.67,1.92,1.48,0.09
C2,0.36,-3.19,-2.11,-0.01,0.05,0.02,0.30,-0.12,0.74,0.00
C3,0.34,-3.07,-0.88,0.05,0.01,0.05,-0.12,-0.34,-2.89,0.08
C4,0.24,-2.92,0.52,0.01,0.00,0.04,1.52,-2.27,-3.67,0.07
C5,-0.40,-1.97,1.04,0.05,-0.02,-0.07,-3.34,5.22,4.84,0.31
C6,-1.27,-0.82,0.38,0.00,0.09,-0.04,-0.41,-3.71,0.60,0.18
O7,-2.57,-0.88,1.01,0.01,0.00,0.05,-0.07,-1.46,-0.70,0.02
C8,-0.66,0.47,0.58,-0.01,0.01,-0.02,0.22,1.26,0.60,0.00
C9,-1.22,1.48,1.38,0.02,0.04,0.00,-3.22,-1.94,0.65,0.07
C10,-0.67,2.69,1.54,-0.05,0.01,0.01,2.85,0.18,-1.60,0.08
C11,0.59,2.93,0.87,-0.01,-0.03,-0.05,-1.28,3.48,2.16,0.10
C12,1.31,4.30,1.02,0.03,0.01,-0.07,-3.40,-0.74,3.75,0.19
C13,1.14,1.97,0.13,-0.05,0.01,0.00,2.79,-2.06,-2.19,0.08
C14,0.53,0.72,-0.01,-0.04,-0.01,0.01,1.80,-0.07,-1.51,0.04
H15,-0.47,-3.82,-3.98,0.01,-0.01,-0.01,0.45,-0.22,0.23,0.00
H16,1.26,-4.10,-3.76,0.01,0.02,0.07,1.61,-1.34,-0.56,0.02
H17,0.61,-2.49,-4.12,-0.05,-0.02,-0.05,0.41,-0.11,0.13,0.01
H18,0.73,-3.67,1.04,-0.07,-0.03,-0.03,0.91,-1.21,1.46,0.04
H19,-0.41,-1.87,2.20,0.01,0.03,0.01,-0.04,-0.16,-2.01,0.01
H20,-1.34,-1.11,-0.67,-0.03,0.02,-0.02,-0.10,0.38,0.01,-0.01
H21,-2.91,-1.80,0.84,0.04,-0.04,-0.02,0.59,1.63,0.31,0.02
H22,-2.23,1.23,1.84,-0.04,-0.01,-0.02,1.54,0.47,-0.54,0.03
H23,-1.12,3.44,2.12,-0.03,0.00,-0.02,-0.52,0.95,0.72,0.00
H24,0.60,5.05,1.62,-0.02,0.05,0.02,1.51,-1.42,-1.48,0.07
H25,1.62,4.70,0.14,0.05,-0.01,0.01,0.63,1.20,-2.62,0.00
H26,2.17,4.18,1.66,-0.02,-0.01,-0.03,0.59,-0.13,0.41,0.01
H27,2.17,2.09,-0.38,0.04,-0.07,-0.02,-1.79,0.08,0.92,0.05
H28,1.06,-0.02,-0.67,0.02,0.02,-0.04,-0.76,0.51,0.77,0.02

Sum of the work: 1.56 eV. Energy above the relaxed shape: 1.52 eV

O=[N+]([O-])c1ccc([C@H]2CC[C@H](Br)CC2)cc1

atom,x (Å),y (Å),z (Å),dx (Å),dy (Å),dz (Å),Fx (eV/Å),Fy (eV/Å),Fz (eV/Å),work (eV)
O1,-5.47,-0.16,1.98,-0.04,0.02,-0.02,-1.31,-1.90,0.96,0.00
N2,-4.75,0.73,1.70,-0.04,-0.02,0.06,2.55,1.34,-2.03,0.13
O3,-5.06,1.90,1.60,-0.01,-0.02,-0.03,-0.49,0.85,0.44,0.01
C4,-3.35,0.43,1.24,0.01,0.01,0.06,0.93,0.61,-0.59,0.01
C5,-2.92,-0.90,1.20,0.03,0.00,0.02,-5.22,0.76,1.93,0.06
C6,-1.68,-1.11,0.79,-0.02,0.08,0.05,1.52,-7.12,-0.23,0.31
C7,-0.87,-0.19,0.37,-0.07,0.00,0.06,5.70,3.75,-2.02,0.26
C8,0.62,-0.53,-0.09,0.03,0.00,0.07,-3.59,0.02,-1.86,0.12
C9,0.78,-0.04,-1.56,-0.03,0.10,0.06,0.76,-7.75,-1.04,0.43
C10,2.21,-0.53,-2.11,0.00,0.01,-0.02,-0.72,0.40,0.07,0.00
C11,3.20,0.14,-1.18,-0.06,0.04,0.03,0.67,-2.75,-1.12,0.09
Br12,5.00,-0.38,-1.80,-0.04,0.05,0.00,0.25,-0.02,0.03,0.01
C13,3.08,-0.25,0.25,0.01,0.02,0.00,-1.78,0.51,0.61,0.00
C14,1.60,0.09,0.76,-0.07,-0.04,0.04,3.20,0.20,2.16,0.07
C15,-1.22,1.18,0.33,0.03,0.04,0.00,-2.48,-1.92,1.13,0.08
C16,-2.49,1.51,0.75,0.04,0.06,-0.01,-1.85,-2.75,1.33,0.13
H17,-3.62,-1.73,1.51,0.01,-0.06,0.00,0.97,1.23,-0.33,0.03
H18,-1.34,-2.26,0.74,-0.01,-0.04,0.00,-0.53,2.60,0.17,0.05
H19,0.71,-1.61,-0.04,0.00,0.00,0.03,0.05,-0.25,-0.21,0.00
H20,0.06,-0.67,-2.22,0.00,-0.05,0.03,0.68,1.24,1.06,0.02
H21,0.64,0.91,-1.74,-0.04,-0.03,0.00,-0.68,4.57,-0.46,0.05
H22,2.31,-1.64,-2.04,-0.02,-0.02,0.01,-0.23,0.96,-0.05,0.01
H23,2.39,-0.23,-3.19,0.02,0.01,-0.06,-0.35,-0.28,1.44,0.05
H24,3.22,1.14,-1.37,-0.03,-0.04,-0.04,-0.11,2.71,-0.09,0.05
H25,3.84,0.28,0.82,0.01,0.06,-0.04,-0.10,-0.30,0.30,0.02
H26,3.18,-1.32,0.31,-0.03,0.03,-0.05,0.50,-0.55,0.26,0.02
H27,1.46,-0.18,1.85,-0.07,-0.02,0.09,0.34,0.32,-1.15,0.07
H28,1.57,1.16,0.66,0.01,-0.05,-0.01,-0.43,1.05,0.27,0.03
H29,-0.63,1.96,0.03,-0.03,0.03,0.03,1.80,1.40,-0.88,0.02
H30,-2.92,2.47,0.77,-0.03,0.00,-0.01,-0.06,1.06,-0.09,0.00

Sum of the work: 2.11 eV. Energy above the relaxed shape: 2.08 eV

CC(=O)Cc1ccncn1

atom,x (Å),y (Å),z (Å),dx (Å),dy (Å),dz (Å),Fx (eV/Å),Fy (eV/Å),Fz (eV/Å),work (eV)
C1,0.32,2.38,1.22,0.14,0.04,0.07,-12.02,-5.88,-4.40,1.11
C2,0.29,0.88,1.52,-0.02,-0.05,-0.14,5.92,4.25,4.58,0.49
O3,1.21,0.54,2.31,-0.01,-0.03,-0.05,-1.11,-0.58,-1.21,-0.04
C4,-0.69,-0.03,1.14,0.08,0.02,-0.07,-5.37,-0.68,0.02,0.22
C5,-0.27,-0.72,-0.11,0.12,-0.12,0.02,-8.18,10.56,-0.19,1.13
C6,0.43,-1.70,-0.21,-0.06,-0.02,0.04,5.91,-7.36,-6.22,0.23
C7,0.86,-2.12,-1.60,0.06,-0.03,-0.06,-2.71,2.19,2.10,0.18
N8,0.37,-1.56,-2.67,0.06,-0.06,-0.04,-0.58,0.57,1.27,0.06
C9,-0.51,-0.50,-2.35,0.00,-0.02,0.05,-0.12,1.76,-3.95,0.12
N10,-0.81,0.03,-1.21,0.08,0.02,0.00,0.92,-1.92,0.08,-0.02
H11,0.01,2.37,0.11,0.06,0.04,0.03,0.81,0.68,1.27,-0.06
H12,0.97,2.99,1.44,-0.11,0.09,0.09,7.21,5.09,2.36,0.06
H13,-0.73,2.83,1.66,-0.06,0.02,0.02,2.29,-1.13,-0.80,0.09
H14,-1.78,0.59,1.12,-0.05,0.14,0.00,2.84,-1.87,-0.68,0.20
H15,-0.80,-0.74,1.94,0.02,0.11,-0.01,0.14,-0.22,0.23,0.01
H16,0.86,-2.17,0.54,-0.04,-0.01,-0.08,1.59,-2.05,3.29,0.15
H17,1.50,-2.93,-1.63,0.02,-0.01,0.07,1.47,-1.59,-0.61,0.00
H18,-0.92,0.10,-3.37,0.00,0.08,-0.10,1.00,-1.82,2.87,0.22

Sum of the work: 4.14 eV. Energy above the relaxed shape: 4.02 eV

CSCSC(C)=O

atom,x (Å),y (Å),z (Å),dx (Å),dy (Å),dz (Å),Fx (eV/Å),Fy (eV/Å),Fz (eV/Å),work (eV)
C1,1.81,-0.07,1.42,0.00,0.01,0.01,0.79,-0.53,-0.65,0.01
S2,2.33,-1.28,0.15,0.00,0.01,-0.03,-0.04,0.39,0.44,0.00
C3,0.73,-1.60,-0.61,-0.01,0.01,-0.01,0.40,-0.51,0.66,0.01
S4,0.03,-0.24,-1.49,-0.01,-0.02,0.02,-0.25,0.50,-0.35,0.01
C5,-1.22,0.31,-0.34,0.00,0.01,0.03,0.10,0.50,-1.39,0.02
C6,-1.97,1.53,-0.86,-0.02,0.00,-0.03,1.54,-0.32,1.22,0.03
O7,-1.47,-0.24,0.69,-0.02,0.02,0.02,-0.17,-0.33,0.91,-0.01
H8,1.42,0.80,0.94,0.01,0.00,0.02,-0.20,0.50,-0.24,0.00
H9,1.08,-0.50,2.07,0.01,0.01,-0.01,-0.47,-0.31,0.45,0.01
H10,2.71,0.18,1.97,0.01,-0.01,0.00,0.04,0.04,0.07,0.00
H11,0.03,-1.93,0.16,0.03,-0.03,0.02,-0.15,0.09,-0.09,0.00
H12,0.91,-2.42,-1.29,0.01,0.01,0.01,-0.09,-0.12,-0.25,0.00
H13,-1.77,1.73,-1.89,0.00,-0.01,-0.01,0.05,0.08,-0.58,0.00
H14,-2.98,1.34,-0.66,0.04,-0.04,-0.01,-1.36,0.04,0.06,0.03
H15,-1.62,2.36,-0.24,-0.01,-0.01,-0.01,-0.21,-0.01,-0.24,0.00

Sum of the work: 0.11 eV. Energy above the relaxed shape: 0.11 eV

CC(=O)Nc1cccnc1N[N+](=O)[O-]

atom,x (Å),y (Å),z (Å),dx (Å),dy (Å),dz (Å),Fx (eV/Å),Fy (eV/Å),Fz (eV/Å),work (eV)
C1,2.60,0.26,-2.16,-0.14,0.00,-0.13,7.68,-5.80,7.47,1.02
C2,1.66,-0.50,-1.22,-0.12,0.11,0.04,7.22,-10.38,-4.63,1.10
O3,1.87,-1.88,-1.14,-0.04,-0.07,0.00,-1.24,6.29,-0.18,0.20
N4,0.82,0.10,-0.56,0.08,0.00,0.12,-5.87,6.57,1.20,0.16
C5,-0.31,-0.51,0.07,-0.03,-0.07,-0.02,2.68,4.13,0.44,0.19
C6,-0.76,-1.73,-0.12,0.00,0.01,-0.03,-0.28,-0.76,1.16,0.02
C7,-1.67,-2.12,0.85,0.09,0.09,0.11,0.75,-8.91,-7.84,0.80
C8,-2.17,-1.39,1.70,0.11,-0.01,-0.02,-7.07,6.42,10.44,0.53
N9,-1.76,-0.11,1.97,0.09,0.02,0.08,-0.11,-1.37,-1.08,0.06
C10,-0.83,0.24,1.12,0.06,-0.08,0.02,0.07,4.48,2.51,0.15
N11,-0.33,1.63,1.57,0.09,0.01,0.12,1.80,-2.12,-6.67,0.33
N12,-0.66,2.85,0.55,0.05,0.16,-0.06,1.19,-8.30,1.50,0.68
O13,-0.67,2.48,-0.59,0.09,0.02,0.00,-0.34,1.17,-1.18,0.00
O14,-0.72,3.82,1.12,0.10,0.05,-0.02,-0.63,5.79,1.41,-0.10
H15,3.49,-0.40,-2.62,0.05,-0.03,-0.07,-2.88,1.02,0.61,0.11
H16,3.35,0.82,-1.38,0.08,-0.10,-0.03,-1.94,-0.63,-1.64,0.02
H17,2.20,0.88,-2.72,0.00,-0.01,0.03,-3.60,5.60,-5.30,0.11
H18,0.66,1.18,-0.93,-0.03,0.09,-0.07,0.24,-3.46,1.77,0.22
H19,-0.29,-2.31,-0.84,0.03,0.06,0.01,0.43,-1.42,-1.20,0.04
H20,-2.19,-3.09,0.65,-0.05,0.13,0.02,0.84,0.77,0.48,-0.03
H21,-3.17,-1.61,2.48,-0.11,0.10,0.08,3.13,-0.16,-2.55,0.28
H22,-0.71,1.82,2.41,0.01,-0.06,0.03,-2.04,1.07,3.28,-0.01

Sum of the work: 5.88 eV. Energy above the relaxed shape: 5.89 eV